Distorted molecules: computed positions (Å) and forces (eV/Å, ±0.009); atoms in the order of the SMILES, hydrogens last

# CC(=O)C/C(C)=C/OC(C)=O

Energy above the relaxed shape: 1.046 eV

23
positions, forces
C 0.220 -0.380 -3.176 2.330 -2.572 0.738
C 1.050 -1.340 -2.200 -4.013 2.126 -1.419
O 2.179 -1.584 -2.364 3.546 -0.769 -0.523
C 0.268 -1.843 -1.057 -0.721 -1.629 2.979
C 0.415 -0.847 0.147 -2.714 -0.578 -1.278
C 1.706 -0.782 0.798 2.354 2.636 0.526
C -0.695 -0.156 0.499 2.995 0.247 0.367
O -0.483 0.825 1.488 -2.099 0.213 0.128
C -1.603 1.591 1.795 -2.350 -0.681 -2.997
C -1.321 2.527 2.921 1.999 -2.155 -1.200
O -2.677 1.512 1.136 3.483 0.151 2.339
H -0.539 -0.981 -3.602 -0.780 -0.581 -0.642
H 0.891 0.001 -3.912 0.277 0.342 -0.463
H -0.232 0.347 -2.608 -0.971 1.876 1.243
H 0.691 -2.853 -0.690 -0.512 1.461 -0.742
H -0.825 -2.001 -1.252 1.034 0.312 -0.108
H 1.827 0.076 1.580 -0.466 -1.562 -1.475
H 2.499 -0.612 0.011 -0.659 -0.164 0.820
H 1.970 -1.696 1.275 0.099 -0.826 0.404
H -1.629 -0.192 0.013 -0.895 0.085 -0.213
H -0.387 3.035 2.679 -0.084 -0.022 0.433
H -1.236 1.873 3.769 0.357 0.113 0.696
H -2.108 3.156 3.015 -2.210 1.976 0.391

# N/C=C/C=C\C=C/CN

Energy above the relaxed shape: 0.544 eV

21
positions, forces
N 2.474 -3.754 1.041 -0.007 0.024 -0.041
C 1.744 -3.056 0.092 0.023 -0.026 0.034
C 1.202 -1.837 0.263 0.009 0.002 0.006
C 0.542 -1.144 -0.818 -0.027 0.042 -0.015
C -0.038 0.078 -0.774 0.029 -0.053 0.025
C -0.110 0.923 0.401 0.006 -0.008 0.009
C -0.674 2.143 0.470 0.016 0.009 -0.074
C -1.375 2.874 -0.636 -0.698 0.790 0.875
N -2.843 3.082 -0.335 1.924 -6.271 -7.721
H 2.446 -4.755 0.960 -0.005 -0.011 -0.001
H 2.359 -3.442 1.990 -0.006 0.003 0.020
H 1.684 -3.544 -0.873 0.000 -0.001 -0.011
H 1.275 -1.363 1.234 0.000 0.001 0.003
H 0.517 -1.673 -1.765 0.002 0.002 0.000
H -0.486 0.444 -1.686 -0.013 0.006 -0.027
H 0.328 0.532 1.312 -0.007 0.004 -0.013
H -0.664 2.651 1.429 0.001 -0.001 -0.017
H -0.958 3.878 -0.733 0.141 -0.021 -0.032
H -1.218 2.381 -1.593 -0.450 0.020 0.036
H -2.999 3.540 0.414 -1.113 3.738 6.639
H -3.229 2.104 -0.291 0.178 1.750 0.302